Conformers, computed (isolated molecules, atoms numbered as in the SMILES, hydrogens last, from a machine-learned potential, ±0.4 kJ/mol):

C=C(C)[C@@H]1CC[C@H](O)CC1:

conformer,shape,ΔE (kJ/mol)
1,C1-C2-C4-C5 -119°; C6-C7-O8-H22 179°; C2 on C4 equatorial; O8 on C7 axial,0.0
2,C1-C2-C4-C5 -118°; C6-C7-O8-H22 -61°; C2 on C4 equatorial; O8 on C7 axial,3.3
3,C1-C2-C4-C5 -123°; C6-C7-O8-H22 51°,24.4
4,C1-C2-C4-C5 -130°; C6-C7-O8-H22 55°,25.4
5,C1-C2-C4-C5 -125°; C6-C7-O8-H22 -57°,27.0

C=C(C)[C@@H]1CC[C@@H](O)CC1:

conformer,shape,ΔE (kJ/mol)
1,C1-C2-C4-C5 -117°; C6-C7-O8-H22 -57°; C2 on C4 equatorial; O8 on C7 equatorial,0.0
2,C1-C2-C4-C5 15°; C6-C7-O8-H22 -55°; C2 on C4 equatorial; O8 on C7 equatorial,0.6
3,C1-C2-C4-C5 -118°; C6-C7-O8-H22 63°; C2 on C4 equatorial; O8 on C7 equatorial,0.8
4,C1-C2-C4-C5 -130°; C6-C7-O8-H22 179°,24.6
5,C1-C2-C4-C5 -112°; C6-C7-O8-H22 -175°,24.8

C=C(C)[C@@H]1CC[C@@H](c2ccc(N)cc2)CC1:

conformer,shape,ΔE (kJ/mol)
1,C1-C2-C4-C5 -116°; C6-C7-C8-C9 -117°; C10-C11-N12-H30 156°; C2 on C4 equatorial; C8 on C7 equatorial,0.0
2,C1-C2-C4-C5 108°; C6-C7-C8-C9 61°; C10-C11-N12-H30 -156°; C2 on C4 equatorial; C8 on C7 equatorial,0.8
3,C1-C2-C4-C5 -123°; C6-C7-C8-C9 37°; C10-C11-N12-H30 -27°; C2 on C4 equatorial; C8 on C7 equatorial,1.7
4,C1-C2-C4-C5 -127°; C6-C7-C8-C9 48°; C10-C11-N12-H30 156°,29.9

C=C(C)[C@@H]1CC[C@H](c2ccccc2)CC1:

conformer,shape,ΔE (kJ/mol)
1,C1-C2-C4-C5 133°; C6-C7-C8-C9 120°; C2 on C4 axial; C8 on C7 equatorial,0.0
2,C1-C2-C4-C5 -95°; C6-C7-C8-C9 -61°; C2 on C4 axial; C8 on C7 equatorial,11.3
3,C1-C2-C4-C5 -106°; C6-C7-C8-C9 126°,18.9
4,C1-C2-C4-C5 -114°; C6-C7-C8-C9 -55°,22.1
5,C1-C2-C4-C5 99°; C6-C7-C8-C9 113°,22.8

C=C(C)[C@@H]1CC[C@@H](c2ccccc2)CC1:

conformer,shape,ΔE (kJ/mol)
1,C1-C2-C4-C5 -118°; C6-C7-C8-C9 -118°; C2 on C4 equatorial; C8 on C7 equatorial,0.0
2,C1-C2-C4-C5 108°; C6-C7-C8-C9 -118°; C2 on C4 equatorial; C8 on C7 equatorial,0.7
3,C1-C2-C4-C5 134°; C6-C7-C8-C9 -56°; C2 on C4 axial; C8 on C7 axial,17.1

C=C[C@@H]1CC[C@@H](C(=O)O)CC1:

conformer,shape,ΔE (kJ/mol)
1,C1-C2-C3-C4 -119°; C5-C6-C7-O8 15°; C6-C7-O9-H21 -178°; C2 on C3 equatorial; C7 on C6 equatorial,0.0
2,C1-C2-C3-C4 2°; C5-C6-C7-O8 107°; C6-C7-O9-H21 178°; C2 on C3 equatorial; C7 on C6 equatorial,1.4
3,C1-C2-C3-C4 -119°; C5-C6-C7-O8 -118°; C6-C7-O9-H21 180°; C2 on C3 equatorial; C7 on C6 equatorial,2.6
4,C1-C2-C3-C4 -119°; C5-C6-C7-O8 -118°; C6-C7-O9-H21 0°; C2 on C3 equatorial; C7 on C6 equatorial,24.3
5,C1-C2-C3-C4 -123°; C5-C6-C7-O8 12°; C6-C7-O9-H21 -178°,24.9